## Conformers (calculated, isolated molecules, atoms numbered as in the SMILES, hydrogens last, machine-learned potential, ±0.1 kcal/mol)

### CC(C)CNC(=O)CCN

| conformer | shape | relative energy (kcal/mol) |
| --- | --- | --- |
| 1 | C1-C2-C4-N5 -175°; C2-C4-N5-C6 85°; C4-N5-C6-O7 6°; N5-C6-C8-C9 47°; C6-C8-C9-N10 -72°; hydrogen bond N5-H···N10 2.05 Å | 0.00 |
| 2 | C1-C2-C4-N5 -175°; C2-C4-N5-C6 83°; C4-N5-C6-O7 3°; N5-C6-C8-C9 169°; C6-C8-C9-N10 -63° | 0.91 |
| 3 | C1-C2-C4-N5 62°; C2-C4-N5-C6 80°; C4-N5-C6-O7 1°; N5-C6-C8-C9 -170°; C6-C8-C9-N10 64° | 1.00 |
| 4 | C1-C2-C4-N5 -174°; C2-C4-N5-C6 -158°; C4-N5-C6-O7 1°; N5-C6-C8-C9 -34°; C6-C8-C9-N10 70°; hydrogen bond N5-H···N10 2.04 Å | 1.00 |
| 5 | C1-C2-C4-N5 64°; C2-C4-N5-C6 -143°; C4-N5-C6-O7 0°; N5-C6-C8-C9 31°; C6-C8-C9-N10 -69°; hydrogen bond N5-H···N10 2.03 Å | 1.27 |

### C=CCCC(=O)OC(=O)Cc1ccncc1

| conformer | shape | relative energy (kcal/mol) |
| --- | --- | --- |
| 1 | C1-C2-C3-C4 6°; C2-C3-C4-C5 68°; C3-C4-C5-O6 -128°; C4-C5-O7-C8 -175°; C5-O7-C8-O9 -148° | 0.00 |
| 2 | C1-C2-C3-C4 1°; C2-C3-C4-C5 -79°; C3-C4-C5-O6 99°; C4-C5-O7-C8 171°; C5-O7-C8-O9 134° | 0.62 |
| 3 | C1-C2-C3-C4 117°; C2-C3-C4-C5 -66°; C3-C4-C5-O6 -66°; C4-C5-O7-C8 50°; C5-O7-C8-O9 17° | 0.66 |
| 4 | C1-C2-C3-C4 119°; C2-C3-C4-C5 -56°; C3-C4-C5-O6 124°; C4-C5-O7-C8 168°; C5-O7-C8-O9 140° | 1.07 |
| 5 | C1-C2-C3-C4 -7°; C2-C3-C4-C5 -62°; C3-C4-C5-O6 135°; C4-C5-O7-C8 174°; C5-O7-C8-O9 117° | 1.35 |

### C=C(C)C[C@@H](CN)c1ccc([N+](=O)[O-])cc1

| conformer | shape | relative energy (kcal/mol) |
| --- | --- | --- |
| 1 | C1-C2-C4-C5 118°; C2-C4-C5-C6 179°; C4-C5-C6-N7 -175°; C5-C6-N7-H27 174°; C4-C5-C8-C9 122° | 0.00 |
| 2 | C1-C2-C4-C5 -120°; C2-C4-C5-C6 61°; C4-C5-C6-N7 -175°; C5-C6-N7-H27 174°; C4-C5-C8-C9 125° | 0.22 |
| 3 | C1-C2-C4-C5 -108°; C2-C4-C5-C6 67°; C4-C5-C6-N7 63°; C5-C6-N7-H27 76°; C4-C5-C8-C9 146° | 0.62 |
| 4 | C1-C2-C4-C5 116°; C2-C4-C5-C6 177°; C4-C5-C6-N7 -64°; C5-C6-N7-H27 -73°; C4-C5-C8-C9 -60° | 0.83 |
| 5 | C1-C2-C4-C5 -11°; C2-C4-C5-C6 173°; C4-C5-C6-N7 -175°; C5-C6-N7-H27 -69°; C4-C5-C8-C9 -47° | 0.91 |

### CP(C)CC(O)(O)B(O)O

| conformer | shape | relative energy (kcal/mol) |
| --- | --- | --- |
| 1 | C1-P2-C4-C5 94°; P2-C4-C5-O6 -61°; C4-C5-O6-H19 178°; C4-C5-O7-H20 -48°; C4-C5-B8-O9 56°; hydrogen bond O10-H···O7 2.12 Å | 0.00 |
| 2 | C1-P2-C4-C5 95°; P2-C4-C5-O6 -64°; C4-C5-O6-H19 154°; C4-C5-O7-H20 -43°; C4-C5-B8-O9 107°; hydrogen bond O9-H···O6 2.20 Å | 1.38 |
| 3 | C1-P2-C4-C5 90°; P2-C4-C5-O6 -61°; C4-C5-O6-H19 -62°; C4-C5-O7-H20 -174°; C4-C5-B8-O9 52°; hydrogen bond O10-H···O6 2.15 Å | 1.74 |
| 4 | C1-P2-C4-C5 91°; P2-C4-C5-O6 -58°; C4-C5-O6-H19 -74°; C4-C5-O7-H20 17°; C4-C5-B8-O9 -135°; hydrogen bond O9-H···O6 2.17 Å | 3.55 |